# Computed electron affinities of radicals (gas phase, 298.15 K, ±2 kJ/mol)

| radical | anion | electron affinity (kJ/mol) |
| --- | --- | --- |
| [CH2]S(=O)(=O)c1nc(C#N)cc(C(N)=O)n1 | [CH2-]S(=O)(=O)c1nc(C#N)cc(C(N)=O)n1 | 285.5 |
| CS(=O)(=O)c1nc(C#N)cc(C([NH])=O)n1 | CS(=O)(=O)c1nc(C#N)cc(C([NH-])=O)n1 | 400.6 |
| COC(C[O])(OC)C1CCC1 | COC(C[O-])(OC)C1CCC1 | 207.6 |
| [CH2]C(=O)CCC(O)CO | [CH2-]C(=O)CCC(O)CO | 248.6 |
| CC(=O)[CH]CC(O)CO | CC(=O)[CH-]CC(O)CO | 231.1 |
| CC(=O)CCC([O])CO | CC(=O)CCC([O-])CO | 269.2 |
| CC(=O)CCC(O)C[O] | CC(=O)CCC(O)C[O-] | 247.8 |